**Enthalpies of homolysis (computed, gas phase, 298.15 K, ±0.5 kcal/mol)**

Cc1ccc(-c2cc(C=O)no2)cc1

bond,radicals formed,enthalpy of homolysis (kcal/mol)
C-C,Cc1cc[c]cc1 + O=Cc1c[c]on1,128.2
C-H,Cc1ccc(-c2[c]c(C=O)no2)cc1 + [H] (hydrogen atom),122.4
C-H,Cc1[c]cc(-c2cc(C=O)no2)cc1 + [H] (hydrogen atom),113.0
C-H,Cc1c[c]c(-c2cc(C=O)no2)cc1 + [H] (hydrogen atom),113.0
C-C,[CH3] (methyl radical) + O=Cc1cc(-c2cc[c]cc2)on1,104.0
C-C,Cc1ccc(-c2c[c]no2)cc1 + [CH]=O (formyl radical),101.3
C-H,Cc1ccc(-c2cc([C]=O)no2)cc1 + [H] (hydrogen atom),92.9
C-H,[CH2]c1ccc(-c2cc(C=O)no2)cc1 + [H] (hydrogen atom),88.4

C=CC1NCCN1

bond,radicals formed,enthalpy of homolysis (kcal/mol)
C-H,[CH]=CC1NCCN1 + [H] (hydrogen atom),112.3
C-H,C=[C]C1NCCN1 + [H] (hydrogen atom),109.9
C-C,[CH]=C (vinyl radical) + [CH]1NCCN1,94.1
C-H,C=CC1N[CH]CN1 + [H] (hydrogen atom),93.2
N-H,C=CC1[N]CCN1 + [H] (hydrogen atom),92.4
C-H,C=C[C]1NCCN1 + [H] (hydrogen atom),72.9

O=[N+]([O-])c1cnc(F)nc1

bond,radicals formed,enthalpy of homolysis (kcal/mol)
C-F,O=[N+]([O-])c1cn[c]nc1 + [F] (fluorine atom),129.7
C-H,O=[N+]([O-])c1[c]nc(F)nc1 + [H] (hydrogen atom),110.5
C-N,O=[N+][O-] + Fc1nc[c]cn1,71.3

N#Cc1ccc(C(O)CC(=O)CS)cc1

bond,radicals formed,enthalpy of homolysis (kcal/mol)
C-C,[C]#N + O=C(CS)CC(O)c1cc[c]cc1,134.3
C-H,N#Cc1[c]cc(C(O)CC(=O)CS)cc1 + [H] (hydrogen atom),114.5
C-H,N#Cc1c[c]c(C(O)CC(=O)CS)cc1 + [H] (hydrogen atom),113.0
O-H,N#Cc1ccc(C([O])CC(=O)CS)cc1 + [H] (hydrogen atom),109.1
C-C,N#Cc1cc[c]cc1 + O=C(CS)C[CH]O,100.0
C-H,N#Cc1ccc(C(O)[CH]C(=O)CS)cc1 + [H] (hydrogen atom),94.9
S-H,N#Cc1ccc(C(O)CC(=O)C[S])cc1 + [H] (hydrogen atom),87.9
C-C,[CH2]C(O)c1ccc(C#N)cc1 + O=[C]CS,87.8
C-O,N#Cc1ccc([CH]CC(=O)CS)cc1 + [OH] (hydroxyl radical),85.1
C-H,N#Cc1ccc(C(O)CC(=O)[CH]S)cc1 + [H] (hydrogen atom),85.1
C-H,N#Cc1ccc([C](O)CC(=O)CS)cc1 + [H] (hydrogen atom),81.8
C-C,N#Cc1ccc(C(O)C[C]=O)cc1 + [CH2]S,78.8
C-C,N#Cc1ccc([CH]O)cc1 + [CH2]C(=O)CS,70.1
C-S,[CH2]C(=O)CC(O)c1ccc(C#N)cc1 + [SH] (sulfanyl radical),68.3

COC(=O)c1ccncc1SC

bond,radicals formed,enthalpy of homolysis (kcal/mol)
C-H,COC(=O)c1[c]cncc1SC + [H] (hydrogen atom),113.6
C-H,COC(=O)c1ccn[c]c1SC + [H] (hydrogen atom),108.7
C-H,COC(=O)c1c[c]ncc1SC + [H] (hydrogen atom),107.8
C-C,CO[C]=O + CSc1[c]ccnc1,101.7
C-H,[CH2]OC(=O)c1ccncc1SC + [H] (hydrogen atom),99.7
C-O,C[O] (methoxy radical) + CSc1cnccc1[C]=O,98.9
C-H,[CH2]Sc1cnccc1C(=O)OC + [H] (hydrogen atom),95.6
C-S,COC(=O)c1[c]cncc1 + C[S],83.8
C-O,[CH3] (methyl radical) + CSc1cnccc1C([O])=O,78.6
C-S,COC(=O)c1ccncc1[S] + [CH3] (methyl radical),68.8

CS(=O)(=O)c1ncco1

bond,radicals formed,enthalpy of homolysis (kcal/mol)
C-H,CS(=O)(=O)c1nc[c]o1 + [H] (hydrogen atom),122.2
C-H,CS(=O)(=O)c1n[c]co1 + [H] (hydrogen atom),119.9
C-H,[CH2]S(=O)(=O)c1ncco1 + [H] (hydrogen atom),105.2
C-S,C[S](=O)=O + [c]1ncco1,80.9
C-S,[CH3] (methyl radical) + O=[S](=O)c1ncco1,76.3